## Geometry and vibrations of N#C[C@H](CS)CCl, C4H6ClNS (computed, gas phase, Å, at the energy minimum)

Harmonic vibrations (cm^-1): 58, 108, 144, 203, 234, 276, 321, 401, 516, 597, 692, 779, 798, 842, 937, 990, 1070, 1109, 1171, 1249, 1281, 1309, 1351, 1367, 1471, 1485, 2292, 2696, 3059, 3086, 3104, 3144, 3171
Zero-point energy: 59.1 kcal/mol
Entropy at 298.15 K (vibrations below 60 cm^-1 counted as 60): 379.9 J/(mol K)
Rotational constants (GHz): 2.124, 1.258, 0.884

13
C4H6ClNS
N -2.070 1.767 0.105
C -1.169 1.083 0.348
C -0.022 0.205 0.606
C 1.084 0.470 -0.423
S 0.628 0.100 -2.133
C -0.516 -1.238 0.624
Cl 0.805 -2.338 1.083
H 0.369 0.452 1.596
H 1.418 1.501 -0.346
H 1.928 -0.179 -0.199
H -0.281 1.076 -2.258
H -0.864 -1.537 -0.359
H -1.309 -1.363 1.355